# Tautomers, calculated (gas phase, 298.15 K, from a machine-learned potential, ±1.8 kJ/mol)

tautomer A              tautomer B              ΔH (A to B) (kJ/mol)  ΔG (A to B) (kJ/mol)  B at equilibrium (%)
CC#CC(C=O)CCF           CC#CC(=CO)CCF           6                     6                     7
CC#CC(C=O)CS            CC#CC(=CO)CS            6                     6                     10
CC#CCC(C=O)C(=O)O       CC#CCC(C=O)=C(O)O       17                    24                    <1
CC#CCC(C=O)C(=O)O       CC#CCC(=CO)C(=O)O       -12                   -7                    95
CC#CCC(C=O)[Si](C)(C)C  CC#CCC(=CO)[Si](C)(C)C  27                    28                    <1
CC#CCC(Cl)C=O           CC#CCC(Cl)=CO           18                    20                    <1
CC#CCC(N)C=O            CC#CCC(=N)CO            13                    13                    <1
CC#CCC(N)C=O            CC#CC=C(N)CO            0                     1                     44
CC#CCC(N)C=O            CC#CCC(N)=CO            21                    20                    <1
CC#CCCC=O               CC#CCC=CO               40                    41                    <1
CC(=O)C(C)C=O           C=C(O)C(C)=CO           53                    60                    <1
CC(=O)C(C)C=O           C=C(O)C(C)C=O           48                    52                    <1
CC(=O)C(C)C=O           CC(O)=C(C)C=O           -12                   -8                    96
CC(=O)C(C)C=O           CC(=O)C(C)=CO           -17                   -11                   99
CC(=O)C(C=O)CCCO        CC(O)=C(C=O)CCCO        -8                    -8                    96
CC(=O)C(C=O)CCCO        CC(=O)C(=CO)CCCO        -9                    -5                    87
CC(=O)C(C=O)CCCO        C=C(O)C(C=O)CCCO        50                    50                    <1
CC(=O)C(C=O)CCCO        C=C(O)C(=CO)CCCO        64                    65                    <1
CC(=O)C(C=O)CO          CC(=O)C(=CO)CO          -13                   -8                    97
CC(=O)C(C=O)CO          C=C(O)C(=CO)CO          60                    64                    <1
CC(=O)C(C=O)CO          C=C(O)C(C=O)CO          48                    51                    <1
CC(=O)C(C=O)CO          CC(O)=C(C=O)CO          -4                    -2                    73
CC(=O)C(C=O)Cc1cccs1    CC(O)=C(C=O)Cc1cccs1    -10                   -6                    91
CC(=O)C(C=O)Cc1cccs1    C=C(O)C(=CO)Cc1cccs1    54                    60                    <1
CC(=O)C(C=O)Cc1cccs1    CC(=O)C(=CO)Cc1cccs1    -17                   -12                   >99
CC(=O)C(C=O)Cc1cccs1    C=C(O)C(C=O)Cc1cccs1    48                    51                    <1
CC(=O)CC(C=O)CC=O       C=C(O)CC(=CO)CC=O       76                    80                    <1
CC(=O)CC(C=O)CC=O       CC(O)=CC(C=O)CC=O       30                    33                    <1
CC(=O)CC(C=O)CC=O       C=C(O)CC(C=CO)=CO       98                    101                   <1
CC(=O)CC(C=O)CC=O       CC(=O)CC(C=CO)=CO       39                    41                    <1